## Tautomers (computed, isolated molecules, 298.15 K, ±0.3 kcal/mol)

tautomer A	tautomer B	ΔH (A to B) (kcal/mol)	ΔG (A to B) (kcal/mol)
O=C(CCc1ccccc1)OO	OOC(O)=CCc1ccccc1	27.0	26.2
O=C(CF)OO	OOC(O)=CF	24.6	24.3
O=C(CO)OO	O=CC(O)OO	13.9	14.2
O=C(CO)OO	OC=C(O)OO	23.1	22.9
O=C(CS)OO	OOC(O)=CS	22.4	22.2
O=C(CS)OO	OOC(O)C=S	25.1	25.3